# Conformers, calculated (gas phase, atoms numbered as in the SMILES, hydrogens last, ±0.1 kcal/mol)

## C[Si](C)(C)O/C=C\C(N)=O

conformer: shape, energy above the lowest (kcal/mol)
- 1: C1-Si2-O5-C6 -180°; Si2-O5-C6-C7 180°; C6-C7-C8-N9 -1°; C7-C8-N9-H22 1°, 0.00
- 2: C1-Si2-O5-C6 63°; Si2-O5-C6-C7 -174°; C6-C7-C8-N9 1°; C7-C8-N9-H22 -4°, 0.02
- 3: C1-Si2-O5-C6 -168°; Si2-O5-C6-C7 -159°; C6-C7-C8-N9 -170°; C7-C8-N9-H22 171°, 4.57
- 4: C1-Si2-O5-C6 180°; Si2-O5-C6-C7 180°; C6-C7-C8-N9 180°; C7-C8-N9-H22 179°, 4.73

## CC(C)c1ccc(C(=O)Nc2cn[nH]n2)cc1

- 1: C1-C2-C4-C5 -116°; C6-C7-C8-O9 -157°; C7-C8-N10-C11 179°; C8-N10-C11-C12 5°, 0.00
- 2: C1-C2-C4-C5 60°; C6-C7-C8-O9 155°; C7-C8-N10-C11 -179°; C8-N10-C11-C12 -8°, 0.05
- 3: C1-C2-C4-C5 -113°; C6-C7-C8-O9 40°; C7-C8-N10-C11 25°; C8-N10-C11-C12 19°, 4.84
- 4: C1-C2-C4-C5 59°; C6-C7-C8-O9 -40°; C7-C8-N10-C11 -25°; C8-N10-C11-C12 -19°, 4.85
- 5: C1-C2-C4-C5 63°; C6-C7-C8-O9 -40°; C7-C8-N10-C11 -25°; C8-N10-C11-C12 -16°, 4.85

## C[S@](=O)C1=C[C@@H]1[Si](C)(C)C

- 1: C1-S2-C4-C5 -137°; C5-C6-Si7-C8 96°, 0.00
- 2: C1-S2-C4-C5 133°; C5-C6-Si7-C8 90°, 1.09

## CN(C)CCc1cccc(CO)c1

- 1: C1-N2-C4-C5 -68°; N2-C4-C5-C6 -174°; C4-C5-C6-C7 92°; C9-C10-C11-O12 -130°; C10-C11-O12-H29 53°, 0.00
- 2: C1-N2-C4-C5 -68°; N2-C4-C5-C6 -174°; C4-C5-C6-C7 -91°; C9-C10-C11-O12 -127°; C10-C11-O12-H29 55°, 0.06
- 3: C1-N2-C4-C5 -74°; N2-C4-C5-C6 -65°; C4-C5-C6-C7 -96°; C9-C10-C11-O12 84°; C10-C11-O12-H29 46°, 0.38
- 4: C1-N2-C4-C5 -75°; N2-C4-C5-C6 -67°; C4-C5-C6-C7 -96°; C9-C10-C11-O12 -48°; C10-C11-O12-H29 -54°, 0.43
- 5: C1-N2-C4-C5 -171°; N2-C4-C5-C6 171°; C4-C5-C6-C7 97°; C9-C10-C11-O12 -158°; C10-C11-O12-H29 -174°, 1.02